A relaxed molecule: calculated positions (Å); atoms in no particular order

{"atoms": ["C", "H", "C", "C", "C", "C", "C", "H", "H", "H", "H", "H", "H", "H", "C", "C", "C", "H", "H", "Cl", "C", "C", "H", "H", "H", "C", "H", "C", "C", "C", "H", "C", "H", "H"],
 "positions": [[-2.906, 1.639, -0.122], [3.354, -0.316, 0.307], [2.662, -0.779, -0.396], [0.678, 0.58, 0.482], [-2.766, 2.914, -0.663], [2.146, -2.071, 0.176], [-3.967, 3.729, -1.052], [0.602, -4.943, -0.783], [-3.895, 1.219, 0.002], [1.943, 1.112, -1.162], [-3.791, 4.264, -1.985], [3.216, -0.979, -1.315], [-1.92, -0.088, 0.686], [0.627, 3.122, -0.536], [1.089, -4.438, 1.247], [-1.791, 0.901, 0.264], [1.533, 0.204, -0.718], [-4.198, 4.471, -0.287], [0.342, -0.319, 0.996], [1.698, 1.445, 1.701], [-1.476, 3.43, -0.81], [-0.51, 1.419, 0.112], [-1.345, 4.421, -1.224], [1.71, -3.66, 3.149], [1.529, -2.861, -1.721], [2.19, -2.315, 1.55], [0.86, -0.244, -1.455], [1.566, -3.033, -0.653], [1.042, -4.207, -0.125], [-0.363, 2.696, -0.429], [2.634, -1.574, 2.203], [1.666, -3.488, 2.083], [0.684, -5.351, 1.658], [-4.844, 3.098, -1.181]]}

SMILES: Cc1ccc([C@H](Cl)CCc2ccccc2)cc1